A distorted molecule: calculated positions (Å) and forces (eV/Å, ±0.009); atoms in the order of the SMILES, hydrogens last

C=CC[C@H](C)N=[N+]=[N-]

Energy above the relaxed shape: 0.186 eV

atom x y z Fx Fy Fz
C1 -2.493 -0.274 -0.763 -0.868 -0.215 -0.080
C2 -1.717 -0.088 0.286 -0.075 -0.621 1.716
C3 -0.417 0.660 0.320 -1.094 -0.550 -2.643
C4 0.722 -0.217 0.687 1.777 0.047 -0.079
C5 2.053 0.545 0.660 -0.380 0.689 0.595
N6 0.879 -1.425 -0.148 -0.431 -0.146 -0.887
N7 0.823 -1.203 -1.367 0.259 0.124 -0.635
N8 0.827 -1.093 -2.510 -0.137 -0.188 1.261
H9 -3.438 -0.815 -0.716 0.372 0.064 0.134
H10 -2.256 0.155 -1.704 0.266 0.308 -0.753
H11 -2.022 -0.563 1.252 0.293 0.452 -0.807
H12 -0.491 1.455 0.993 0.025 1.285 1.208
H13 -0.266 1.121 -0.697 0.065 -0.400 0.832
H14 0.584 -0.616 1.671 -0.195 -0.238 0.587
H15 2.005 1.392 1.384 0.100 -0.507 -0.549
H16 2.879 -0.098 0.937 0.050 -0.110 0.039
H17 2.241 0.948 -0.337 -0.029 0.007 0.062